Tautomeric equilibria (computed, isolated molecules, 298.15 K, ±2 kJ/mol)

tautomer A: tautomer B; ΔH (A to B) (kJ/mol); ΔG (A to B) (kJ/mol); B at equilibrium (%)
- C=C(O)Oc1coc(OC(C)=O)n1: CC(=O)Oc1coc(OC(C)=O)n1; -109.4; -112.6; >99
- C=C(O)Oc1nc(OC(C)=O)co1: CC(=O)Oc1coc(OC(C)=O)n1; -90.2; -94.2; >99
- C=C(O)Oc1coc(OC(=C)O)n1: CC(=O)Oc1coc(OC(C)=O)n1; -199.0; -204.3; >99
- CC(=O)Oc1coc(=S)[nH]1: CC(=O)Oc1coc(S)n1; -4.9; -6.3; 93
- C=C(O)Oc1coc(=S)[nH]1: CC(=O)Oc1coc(S)n1; -120.7; -124.1; >99
- C=C(O)Oc1coc(S)n1: CC(=O)Oc1coc(S)n1; -109.5; -112.3; >99
- C=C(O)Oc1coc([N+](=O)[O-])n1: CC(=O)Oc1coc([N+](=O)[O-])n1; -118.7; -120.0; >99
- C=C(O)Oc1nc(-c2ccccc2)co1: CC(=O)Oc1nc(-c2ccccc2)co1; -86.1; -90.5; >99
- C=C(O)Oc1nc(Br)co1: CC(=O)Oc1nc(Br)co1; -90.7; -94.1; >99
- C=C(O)Oc1nc(C#N)co1: CC(=O)Oc1nc(C#N)co1; -89.2; -93.4; >99
- C=C(O)Oc1nc(C(=O)O)co1: CC(=O)Oc1nc(C(=O)O)co1; -92.2; -95.3; >99
- C=C(O)Oc1nc(C(C)(C)C)co1: CC(=O)Oc1nc(C(C)(C)C)co1; -87.5; -91.5; >99
- C=C(O)Oc1nc(C(C)=O)co1: CC(=O)Oc1nc(C(C)=O)co1; -92.1; -96.3; >99
- C=C(O)c1coc(OC(C)=O)n1: CC(=O)Oc1nc(C(C)=O)co1; -46.3; -49.2; >99
- C=C(O)Oc1nc(C(=C)O)co1: CC(=O)Oc1nc(C(C)=O)co1; -143.3; -149.1; >99
- C=C(O)Oc1nc(C(F)(F)F)co1: CC(=O)Oc1nc(C(F)(F)F)co1; -88.4; -92.8; >99
- CC(=O)Oc1nc(C(=N)O)co1: CC(=O)Oc1nc(C(N)=O)co1; -52.0; -53.7; >99
- C=C(O)Oc1nc(C(=N)O)co1: CC(=O)Oc1nc(C(N)=O)co1; -144.8; -150.4; >99
- C=C(O)Oc1nc(C(N)=O)co1: CC(=O)Oc1nc(C(N)=O)co1; -92.0; -96.3; >99
- C=C(O)Oc1nc(C)co1: CC(=O)Oc1nc(C)co1; -87.2; -91.4; >99